Conformers (calculated, gas phase, atoms numbered as in the SMILES, hydrogens last, ±0.4 kJ/mol)

NS(=O)(=O)[C@@H]1C[C@]2(/N=N/c3ccccc3)CCC[C@@H]2N1

conformer: shape | energy above the lowest (kJ/mol)
- 1: H21-N1-S2-O3 114°; N1-S2-C5-C6 54°; C6-C7-N8-N9 -122°; N8-N9-C10-C11 175° | 0.00
- 2: H21-N1-S2-O3 168°; N1-S2-C5-C6 60°; C6-C7-N8-N9 -128°; N8-N9-C10-C11 -11° | 0.00
- 3: H21-N1-S2-O3 -21°; N1-S2-C5-C6 56°; C6-C7-N8-N9 86°; N8-N9-C10-C11 12° | 0.24
- 4: H21-N1-S2-O3 -175°; N1-S2-C5-C6 -177°; C6-C7-N8-N9 55°; N8-N9-C10-C11 -172° | 4.19
- 5: H21-N1-S2-O3 144°; N1-S2-C5-C6 -172°; C6-C7-N8-N9 -140°; N8-N9-C10-C11 -8° | 10.43

COC(=O)CC(=O)SCOc1ccccc1

- 1: C1-O2-C3-O4 0°; O2-C3-C5-C6 179°; C3-C5-C6-O7 80°; C5-C6-S8-C9 174°; C6-S8-C9-O10 -126° | 0.00
- 2: C1-O2-C3-O4 0°; O2-C3-C5-C6 176°; C3-C5-C6-O7 90°; C5-C6-S8-C9 177°; C6-S8-C9-O10 124° | 1.82
- 3: C1-O2-C3-O4 0°; O2-C3-C5-C6 -168°; C3-C5-C6-O7 80°; C5-C6-S8-C9 179°; C6-S8-C9-O10 89° | 3.14
- 4: C1-O2-C3-O4 0°; O2-C3-C5-C6 -171°; C3-C5-C6-O7 81°; C5-C6-S8-C9 179°; C6-S8-C9-O10 88° | 8.50
- 5: C1-O2-C3-O4 2°; O2-C3-C5-C6 57°; C3-C5-C6-O7 44°; C5-C6-S8-C9 -177°; C6-S8-C9-O10 -180° | 9.65

Cc1ccc(CC(=O)C[C@@H](O)CCO)cc1

- 1: C4-C5-C6-C7 108°; C5-C6-C7-O8 103°; C6-C7-C9-C10 151°; C7-C9-C10-O11 172°; C9-C10-O11-H27 78°; hydrogen bond O11-H···O14 2.01 Å | 0.00
- 2: C4-C5-C6-C7 -65°; C5-C6-C7-O8 104°; C6-C7-C9-C10 164°; C7-C9-C10-O11 63°; C9-C10-O11-H27 -60°; hydrogen bond O11-H···O8 2.05 Å | 0.24
- 3: C4-C5-C6-C7 -111°; C5-C6-C7-O8 -111°; C6-C7-C9-C10 98°; C7-C9-C10-O11 -60°; C9-C10-O11-H27 166°; hydrogen bond O11-H···O14 1.95 Å | 1.84
- 4: C4-C5-C6-C7 77°; C5-C6-C7-O8 -9°; C6-C7-C9-C10 163°; C7-C9-C10-O11 63°; C9-C10-O11-H27 -57°; hydrogen bond O11-H···O8 2.02 Å | 1.84
- 5: C4-C5-C6-C7 103°; C5-C6-C7-O8 12°; C6-C7-C9-C10 96°; C7-C9-C10-O11 -64°; C9-C10-O11-H27 167°; hydrogen bond O11-H···O14 1.94 Å | 5.78

C#C/C=C/[S@@](C)=O

- 1: C3-C4-S5-C6 -118° | 0.00
- 2: C3-C4-S5-C6 119° | 8.63

NC(=O)CSCC(=O)O

- 1: H10-N1-C2-O3 0°; N1-C2-C4-S5 -94°; C2-C4-S5-C6 65°; C4-S5-C6-C7 62°; S5-C6-C7-O8 -86°; hydrogen bond N1-H···O8 2.09 Å | 0.00
- 2: H10-N1-C2-O3 6°; N1-C2-C4-S5 96°; C2-C4-S5-C6 58°; C4-S5-C6-C7 62°; S5-C6-C7-O8 92°; hydrogen bond O9-H···O3 1.75 Å | 0.41
- 3: H10-N1-C2-O3 -11°; N1-C2-C4-S5 -96°; C2-C4-S5-C6 -65°; C4-S5-C6-C7 -69°; S5-C6-C7-O8 12° | 8.18
- 4: H10-N1-C2-O3 165°; N1-C2-C4-S5 93°; C2-C4-S5-C6 62°; C4-S5-C6-C7 66°; S5-C6-C7-O8 -6° | 8.18
- 5: H10-N1-C2-O3 -9°; N1-C2-C4-S5 -72°; C2-C4-S5-C6 131°; C4-S5-C6-C7 -71°; S5-C6-C7-O8 14°; hydrogen bond N1-H···O8 2.04 Å | 8.68

CC(C)(CS(C)(=O)=O)[C@@H]1CCO[C@@H]1C(N)=O

- 1: C1-C2-C4-S5 43°; C2-C4-S5-C6 -81°; C1-C2-C9-C10 176°; O12-C13-C14-N15 -16°; C13-C14-N15-H34 17° | 0.00
- 2: C1-C2-C4-S5 46°; C2-C4-S5-C6 163°; C1-C2-C9-C10 -67°; O12-C13-C14-N15 -22°; C13-C14-N15-H34 172° | 3.64
- 3: C1-C2-C4-S5 -78°; C2-C4-S5-C6 169°; C1-C2-C9-C10 54°; O12-C13-C14-N15 -11°; C13-C14-N15-H34 170° | 9.38
- 4: C1-C2-C4-S5 20°; C2-C4-S5-C6 174°; C1-C2-C9-C10 -68°; O12-C13-C14-N15 -19°; C13-C14-N15-H34 19° | 9.90